Computed bond dissociation enthalpies of NCCC(N)=C=O (isolated molecules, 298.15 K, ±0.4 kcal/mol)

| bond | radicals formed | bond dissociation enthalpy (kcal/mol) |
| --- | --- | --- |
| C-C | [CH2]N + [CH2]C(N)=C=O | 60.4 |
| C-C | [CH2]CN + N[C]=C=O | 76.0 |
| C-H | NC[CH]C(N)=C=O + [H] | 77.6 |
| N-H | [NH]C(=C=O)CCN + [H] | 80.1 |
| C-N | NCC[C]=C=O + [NH2] | 82.7 |
| C-N | [NH2] + [CH2]CC(N)=C=O | 86.8 |
| C-H | N[CH]CC(N)=C=O + [H] | 91.9 |
| N-H | [NH]CCC(N)=C=O + [H] | 100.1 |